Enthalpies of isomers, computed (isolated molecules, 298.15 K, machine-learned potential, ±0.02 eV)

C7H7N3O2

isomer,enthalpy above the lowest of these (eV)
C#Cc1c[nH]nc1[C@@H](O)/C=N/O,3.803
CC(=O)c1nccc(/C=N/O)n1,1.624
O=CCC(=O)Nc1cncnc1,0.000

C8H15O2PS

isomer,enthalpy above the lowest of these (eV)
C=C[C@@H](OC(=O)CP(C)C)SC,0.000
CP(C)/C=C/[C@@H]1C[C@H]1S(C)(=O)=O,1.148
CP(C)/C=C(\C1CC1)S(C)(=O)=O,1.286